Bond lengths and angles of C#CC[C@H](F)S, computed (isolated molecules, atoms numbered as in the SMILES, hydrogens last)

| bond | length (Å) |
| --- | --- |
| C1#C2 | 1.204 |
| C2-C3 | 1.459 |
| C3-C4 | 1.523 |
| C4-F5 | 1.383 |
| C4-S6 | 1.793 |
| C1-H7 | 1.062 |
| C3-H8 | 1.089 |
| C3-H9 | 1.091 |
| C4-H10 | 1.090 |
| S6-H11 | 1.340 |

| angle | value (degrees) |
| --- | --- |
| C1-C2-C3 | 178.8 |
| C2-C3-C4 | 113.3 |
| C3-C4-F5 | 108.3 |
| C3-C4-S6 | 114.7 |
| F5-C4-S6 | 111.3 |